**Conformers (computed, isolated molecules, atoms numbered as in the SMILES, hydrogens last, ±0.4 kJ/mol)**

C=Cc1nnc(CSc2ccn[nH]2)cc1N(C)[C@H]1N[C@]1(Cl)[N+](=O)[O-]

conformer	shape	ΔE (kJ/mol)
1	C1-C2-C3-N4 -23°; N5-C6-C7-S8 -126°; C6-C7-S8-C9 51°; C7-S8-C9-C10 65°; C14-C15-N16-C17 118°; hydrogen bond N13-H···O24 2.13 Å	0.00
2	C1-C2-C3-N4 22°; N5-C6-C7-S8 -65°; C6-C7-S8-C9 93°; C7-S8-C9-C10 130°; C14-C15-N16-C17 -129°; hydrogen bond N13-H···N5 2.03 Å	3.34
3	C1-C2-C3-N4 -37°; N5-C6-C7-S8 -94°; C6-C7-S8-C9 -63°; C7-S8-C9-C10 -82°; C14-C15-N16-C17 -8°	3.74
4	C1-C2-C3-N4 -21°; N5-C6-C7-S8 171°; C6-C7-S8-C9 -57°; C7-S8-C9-C10 -53°; C14-C15-N16-C17 118°; hydrogen bond N13-H···O23 2.15 Å	17.87

C=Cc1nnc(Cl)[nH]1

conformer	shape	ΔE (kJ/mol)
1	C1-C2-C3-N4 -180°	0.00
2	C1-C2-C3-N4 0°	3.75